Computed effects of one substituent (gas phase, 298.15 K, ±0.02 eV)

Bond dissociation enthalpy:

substituent     molecule           product                   bond dissociation enthalpy (eV)
dimethylamino   C=CN(C)CN(C)C      C=C[N]C + [CH2]N(C)C      2.816
dihydroxyboryl  C=CN(C)CB(O)O      C=C[N]C + [CH2]B(O)O      2.858
carboxymethyl   C=CN(C)CCC(=O)O    C=C[N]C + [CH2]CC(=O)O    3.020
benzyl          C=CN(C)CCc1ccccc1  C=C[N]C + [CH2]Cc1ccccc1  3.072
chloro          C=CN(C)CCl         C=C[N]C + [CH2]Cl         3.153

substituent      molecule                    product                             bond dissociation enthalpy (eV)
ethyl            CCCS(=O)(=O)NCC(C)=O        CCCS(=O)(=O)[N]CC(C)=O + [H]        4.490
mercapto         CC(=O)CNS(=O)(=O)CS         CC(=O)C[N]S(=O)(=O)CS + [H]         4.588
aminomethyl      CC(=O)CNS(=O)(=O)CCN        CC(=O)C[N]S(=O)(=O)CCN + [H]        4.593
trifluoromethyl  CC(=O)CNS(=O)(=O)CC(F)(F)F  CC(=O)C[N]S(=O)(=O)CC(F)(F)F + [H]  4.619
fluoro           CC(=O)CNS(=O)(=O)CF         CC(=O)C[N]S(=O)(=O)CF + [H]         4.644

Deprotonation enthalpy:

substituent  molecule                     product                         deprotonation enthalpy (eV)
carbamoyl    CS(=O)(=O)C(N)C(=O)OCC(N)=O  CS(=O)(=O)[C-](N)C(=O)OCC(N)=O  14.630
aminomethyl  CS(=O)(=O)C(N)C(=O)OCCN      CS(=O)(=O)[C-](N)C(=O)OCCN      14.872
ethynyl      C#CCOC(=O)C(N)S(C)(=O)=O     C#CCOC(=O)[C-](N)S(C)(=O)=O     14.966
cyclopropyl  CS(=O)(=O)C(N)C(=O)OCC1CC1   CS(=O)(=O)[C-](N)C(=O)OCC1CC1   15.046
methyl       CCOC(=O)C(N)S(C)(=O)=O       CCOC(=O)[C-](N)S(C)(=O)=O       15.117